Reaction enthalpies from bond strengths, computed (gas phase, 298.15 K, bond dissociation enthalpies in kJ/mol, ±2 kJ/mol):

NCC(=O)OCCl + ClCl → Cl + NCC(=O)OC(Cl)Cl
Broken: H-C in NCC(=O)OCCl 405.9, Cl-Cl in ClCl 242.0
Formed: H-Cl in Cl 431.1, C-Cl in NCC(=O)OC(Cl)Cl 329.3
ΔH = 647.9 - 760.4 = -112.5 kJ/mol

NCC(=O)OCF + OO → O=C(CO)OCF + NO
Broken: C-N in NCC(=O)OCF 344.7, O-O in OO 209.5
Formed: C-O in O=C(CO)OCF 377.5, N-O in NO 265.9
ΔH = 554.2 - 643.4 = -89.2 kJ/mol

NCCC(=O)OCCO + OO → NCCC(=O)OCO + OCO
Broken: C-C in NCCC(=O)OCCO 365.0, O-O in OO 209.5
Formed: C-O in NCCC(=O)OCO 421.0, C-O in OCO 412.8
ΔH = 574.5 - 833.8 = -259.3 kJ/mol

NCCC(=O)OCCl + C → CC(CN)C(=O)OCCl + [H][H]
Broken: C-H in NCCC(=O)OCCl 400.9, C-H in C 438.0
Formed: C-C in CC(CN)C(=O)OCCl 349.0, H-H in [H][H] 435.4
ΔH = 838.9 - 784.4 = 54.5 kJ/mol

NCCC(=O)OCN + OO → NCCC(=O)O + NCOO
Broken: C-O in NCCC(=O)OCN 420.7, O-O in OO 209.5
Formed: C-O in NCCC(=O)O 460.0, O-O in NCOO 188.3
ΔH = 630.2 - 648.3 = -18.1 kJ/mol

NCCC(=O)OCS + OO → O + NCC(O)C(=O)OCS
Broken: H-C in NCCC(=O)OCS 401.3, O-O in OO 209.5
Formed: H-O in O 496.4, C-O in NCC(O)C(=O)OCS 385.4
ΔH = 610.8 - 881.8 = -271.0 kJ/mol